## Tautomeric equilibria, calculated (isolated molecules, 298.15 K, ±2 kJ/mol)

| tautomer A | tautomer B | ΔH (A to B) (kJ/mol) | ΔG (A to B) (kJ/mol) |
| --- | --- | --- | --- |
| CC(=O)OC=C(O)CC=CCO | CC(=O)OCC(=O)C=CCCO | -48 | -42 |
| C=C(O)OCC(=O)C=CCCO | CC(=O)OCC(=O)C=CCCO | -107 | -107 |
| C=C(O)OC=C(O)CC=CCO | CC(=O)OCC(=O)C=CCCO | -156 | -152 |
| CC(=O)OCC(O)=CC=CCO | CC(=O)OCC(=O)C=CCCO | -27 | -24 |
| C=C(O)OCC(N)CCl | CC(=O)OCC(N)CCl | -109 | -110 |
| C=C(O)c1cccc(OC=C(O)OC)c1 | COC(=O)COc1cccc(C(C)=O)c1 | -159 | -158 |
| COC(O)=COc1cccc(C(C)=O)c1 | COC(=O)COc1cccc(C(C)=O)c1 | -103 | -104 |
| C=C(O)c1cccc(OCC(=O)OC)c1 | COC(=O)COc1cccc(C(C)=O)c1 | -55 | -56 |